Calculated enthalpies of isomers (isolated molecules, 298.15 K):

C17H22BN3O3 (±1 kcal/mol):

isomer,enthalpy above the lowest of these (kcal/mol)
CN(Cc1cc(C(=O)c2ccc(B(O)O)cc2)n[nH]1)C1CCCC1,0.0
O=C(N[C@]12CCC[C@@H](B(O)O)CC[C@H]1c1cc[nH]c12)c1cc[nH]c1,16.6

C13H13N (±0.2 kcal/mol):

isomer,enthalpy above the lowest of these (kcal/mol)
C=CCc1cccc(/C=C/CC#N)c1,0.0
C=CCc1cccc(/C=C\CC#N)c1,1.5

C10H18NOP (±0.2 kcal/mol):

isomer,enthalpy above the lowest of these (kcal/mol)
C#C[C@H]1CN[C@@H](P(C)C)C[C@@H]1OC,0.0
C#C[C@H]1CN[C@@H](P(C)C)C[C@H]1OC,0.1
C#C[C@H]1CN[C@H](P(C)C)C[C@@H]1OC,0.7
C#C[C@H]1CN[C@H](P(C)C)C[C@H]1OC,1.4